**Reaction energies, calculated (gas phase, 298.15 K, machine-learned potential, ±0.6 kcal/mol)**

reaction: reaction enthalpy (kcal/mol); Gibbs energy of reaction (kcal/mol); log10 K
CCOC1CCNCC1 + C → CC + COC1CCNCC1: 6.2; 5.4; -3.9
c1cc2c(cn1)NC2 + ClCl → Clc1cc2c(cn1)NC2 + Cl: -30.6; -30.1; 22.1
CC(=O)CC[N+](=O)[O-] + C#N → CC(O)(C#N)CC[N+](=O)[O-]: -8.3; 2.9; -2.2
CC(C)CC(=O)O + C → CC(=O)O + CC(C)C: 2.5; 0.7; -0.5
O=C1CC(O)CN1Br + ClCl → O=C1CC(O)C(Cl)N1Br + Cl: -32.5; -31.6; 23.2
CC(C)N=CC=CC=O + C=CC=C → CC(C)N=CC1CC=CCC1C=O: -34.9; -19.8; 14.5